Reaction energies, calculated (gas phase, 298.15 K, from a machine-learned potential, ±0.6 kcal/mol):

| reaction | reaction enthalpy (kcal/mol) |
| --- | --- |
| FC(F)(F)OCC=S + methane (C) → CC=S + COC(F)(F)F | 0.8 |
| FC(F)(F)OCC=S + chlorine (ClCl) → FC(F)(F)OC(Cl)C=S + hydrogen chloride (Cl) | -27.0 |
| FC(F)(F)OCC=S + methane (C) → C=S + CCOC(F)(F)F | 3.4 |
| C#CC=C=CCS + hydrogen chloride (Cl) → C#CCC(Cl)=CCS | -27.0 |
| C#CC=C=CCS + water (O) → C#CC(O)C=CCS | -18.1 |
| C#CC=C=CCS + hydrogen chloride (Cl) → C#CC(Cl)C=CCS | -22.2 |
| C#CC=C=CCS + methane (C) → C#CC=C=CC + methanethiol (CS) | 2.2 |
| C=C(C)N(C#N)C(=O)O + hydrogen bromide (Br) → CC(CBr)N(C#N)C(=O)O | -17.8 |
| C=C(C)N(C#N)C(=O)O + hydrogen chloride (Cl) → CC(C)(Cl)N(C#N)C(=O)O | -14.8 |
| C=C(C)N(C#N)C(=O)O + methane (C) → C=CN(C#N)C(=O)O + ethane (CC) | 2.9 |
| C=C(C)N(C#N)C(=O)O + methanol (CO) → C=C(C)N(C#N)C(=O)OC + water (O) | -5.5 |